Geometry (calculated, gas phase, Å, at the energy minimum)

CNS(=O)(=O)c1ccnnc1NCC(F)F, C7H10F2N4O2S

Rotational constants (GHz): 0.704, 0.335, 0.273

26
C7H10F2N4O2S
H 2.01 1.61 -2.09
C 0.50 1.02 -0.71
N 1.87 0.43 1.53
N -1.25 -0.34 -1.62
C 0.44 0.41 -2.99
S 1.32 1.70 0.70
O 2.45 2.43 0.22
H 0.84 0.41 -3.99
C -2.65 -0.44 0.70
C 2.88 -0.43 0.92
H 3.69 0.20 0.56
H 1.12 -0.06 2.00
H -2.01 -2.38 -0.09
N -1.37 0.22 0.61
C -2.50 -1.94 0.78
C 1.08 1.08 -1.95
H 3.26 -1.10 1.68
H -1.17 0.95 1.27
F -3.73 -2.49 0.92
H -3.14 -0.11 1.62
O 0.32 2.31 1.52
H -3.29 -0.20 -0.15
C -0.72 0.31 -0.59
N -0.67 -0.30 -2.82
F -1.78 -2.27 1.89
H 2.48 -1.02 0.09

CC(C)(C)[C@@](N)(C#N)CCF, C8H15FN2

Rotational constants (GHz): 1.561, 0.822, 0.727

26
C8H15FN2
H -0.08 -2.50 -1.87
C 0.11 0.54 -0.20
H -0.76 0.55 1.78
H -0.16 2.75 2.51
H -0.51 -0.89 -2.45
F 1.02 3.20 0.96
C 0.15 -1.44 -1.77
C 0.07 1.02 1.26
H 1.38 0.82 -1.79
H -1.55 -2.53 0.02
C -0.09 2.51 1.45
H -2.24 -1.00 -0.53
C -0.07 -1.01 -0.31
H 1.96 -1.34 0.36
N -1.88 1.70 -1.51
N 1.39 0.93 -0.78
H 0.74 -1.59 1.63
H 1.58 1.90 -0.58
C 0.96 -1.72 0.57
H -0.96 2.90 0.93
H 1.00 0.70 1.73
H 1.18 -1.30 -2.08
C -1.02 1.18 -0.93
C -1.48 -1.44 0.11
H 0.94 -2.78 0.35
H -1.70 -1.18 1.14

CN[C@@H]1[C@@H]2NCCC[C@]2(P(C)C)[C@H]1OC(=O)c1cccnc1, C16H24N3O2P

Rotational constants (GHz): 0.420, 0.172, 0.142

46
C16H24N3O2P
H -3.36 2.63 2.33
C 2.84 -2.43 -0.86
H 5.59 -4.10 -1.24
C 4.94 -3.29 -0.92
H -3.86 -1.38 -0.84
H 6.52 -2.18 0.03
C 0.44 3.96 -0.92
H 1.80 -2.53 -1.14
H -2.17 1.61 -1.23
C -2.17 -0.46 1.37
C 3.26 -1.32 -0.13
H 1.50 2.68 0.29
N 0.53 2.87 0.04
C -3.06 1.86 1.63
H 0.24 1.39 -1.48
H -1.63 -1.27 1.86
C -2.49 0.65 2.36
N -2.11 2.44 0.69
H -1.32 2.85 1.18
H 4.95 -0.34 0.74
H -0.33 -2.86 -0.15
H -3.12 -0.89 1.03
H -1.59 0.96 2.90
C -3.26 -1.05 -1.69
N 3.65 -3.41 -1.25
O 2.69 0.83 0.73
H -3.44 -1.71 -2.53
C 2.33 -0.24 0.28
H 0.94 4.84 -0.53
H -0.61 4.21 -1.08
C -1.60 1.52 -0.30
C 4.61 -1.21 0.19
O 1.05 -0.57 0.10
H -3.20 0.28 3.11
H -3.58 -0.05 -1.98
C -0.06 1.65 -0.45
P -1.45 -1.06 -1.35
H 0.87 3.71 -1.90
H -2.08 -2.93 0.15
C -1.37 0.03 0.17
H -1.41 -3.48 -1.40
C 5.47 -2.22 -0.20
H 0.25 0.73 1.49
C 0.09 0.43 0.45
H -3.96 1.56 1.08
C -1.31 -2.74 -0.60

CC(C)c1ccnc2ccccc12, C12H13N

Rotational constants (GHz): 1.346, 0.685, 0.485

26
C12H13N
H 0.58 -3.98 -1.10
N -1.13 -2.13 -1.46
C 0.26 -0.78 0.04
C -0.03 -1.98 -0.66
C 1.43 -0.74 0.84
C -1.94 -1.10 -1.55
C 1.96 -3.02 0.24
H 0.04 1.41 1.59
H 0.99 3.32 0.35
C -1.74 0.13 -0.89
C 2.26 -1.83 0.94
H 2.62 -3.87 0.32
H 0.33 2.69 -1.16
C -1.59 2.50 0.79
C -0.64 0.32 -0.09
C -0.36 1.64 0.60
H -1.99 2.85 -0.16
H 3.14 -1.78 1.55
H 1.61 1.82 -0.33
H 1.68 0.16 1.39
H -1.33 3.39 1.37
C 0.84 -3.09 -0.55
H -2.38 1.97 1.32
C 0.71 2.41 -0.18
H -2.47 0.91 -1.03
H -2.82 -1.23 -2.17